Conformers, calculated (gas phase, atoms numbered as in the SMILES, hydrogens last, ±0.004 eV)

N#CC1=CCC[C@H]1C=O

conformer: shape, relative energy (eV)
- 1: C6-C7-C8-O9 -4°, 0.000
- 2: C6-C7-C8-O9 105°, 0.050
- 3: C6-C7-C8-O9 -122°, 0.063

c1ccc(NC[C@H]2CCCCC[C@H]3SCCCC[C@H]23)cc1

- 1: C3-C4-N5-C6 -163°; C4-N5-C6-C7 174°; N5-C6-C7-C8 66°, 0.000
- 2: C3-C4-N5-C6 -17°; C4-N5-C6-C7 -176°; N5-C6-C7-C8 -64°, 0.045
- 3: C3-C4-N5-C6 -170°; C4-N5-C6-C7 -83°; N5-C6-C7-C8 168°, 0.064
- 4: C3-C4-N5-C6 -18°; C4-N5-C6-C7 -176°; N5-C6-C7-C8 -70°, 0.084
- 5: C3-C4-N5-C6 -167°; C4-N5-C6-C7 179°; N5-C6-C7-C8 67°, 0.092

c1ccc(NC[C@H]2CCCCC[C@H]3SCCCC[C@@H]23)cc1

- 1: C3-C4-N5-C6 -30°; C4-N5-C6-C7 -57°; N5-C6-C7-C8 171°, 0.000
- 2: C3-C4-N5-C6 -33°; C4-N5-C6-C7 -55°; N5-C6-C7-C8 172°, 0.001
- 3: C3-C4-N5-C6 161°; C4-N5-C6-C7 166°; N5-C6-C7-C8 -66°, 0.043
- 4: C3-C4-N5-C6 165°; C4-N5-C6-C7 -177°; N5-C6-C7-C8 171°, 0.047
- 5: C3-C4-N5-C6 163°; C4-N5-C6-C7 -169°; N5-C6-C7-C8 63°, 0.061

c1ccc(NC[C@H]2CCCCC[C@@H]3SCCCC[C@H]23)cc1

- 1: C3-C4-N5-C6 17°; C4-N5-C6-C7 178°; N5-C6-C7-C8 70°, 0.000
- 2: C3-C4-N5-C6 -14°; C4-N5-C6-C7 88°; N5-C6-C7-C8 64°, 0.006
- 3: C3-C4-N5-C6 164°; C4-N5-C6-C7 -171°; N5-C6-C7-C8 77°, 0.019
- 4: C3-C4-N5-C6 -46°; C4-N5-C6-C7 -105°; N5-C6-C7-C8 -61°, 0.025
- 5: C3-C4-N5-C6 -20°; C4-N5-C6-C7 -172°; N5-C6-C7-C8 -57°, 0.076

c1ccc(NC[C@H]2CCCCC[C@@H]3SCCCC[C@@H]23)cc1

- 1: C3-C4-N5-C6 -161°; C4-N5-C6-C7 174°; N5-C6-C7-C8 59°, 0.000
- 2: C3-C4-N5-C6 -166°; C4-N5-C6-C7 180°; N5-C6-C7-C8 -71°, 0.015
- 3: C3-C4-N5-C6 -157°; C4-N5-C6-C7 63°; N5-C6-C7-C8 56°, 0.023
- 4: C3-C4-N5-C6 -164°; C4-N5-C6-C7 173°; N5-C6-C7-C8 56°, 0.058

C=C(C)C/C(=N/C)c1ccc(C(F)(F)F)cc1

- 1: C1-C2-C4-C5 -112°; C2-C4-C5-N6 -111°; C4-C5-C8-C9 -115°; C10-C11-C12-F13 16°, 0.000
- 2: C1-C2-C4-C5 -116°; C2-C4-C5-N6 -118°; C4-C5-C8-C9 -118°; C10-C11-C12-F13 -76°, 0.001
- 3: C1-C2-C4-C5 -116°; C2-C4-C5-N6 -105°; C4-C5-C8-C9 -77°; C10-C11-C12-F13 141°, 0.010
- 4: C1-C2-C4-C5 -83°; C2-C4-C5-N6 116°; C4-C5-C8-C9 -71°; C10-C11-C12-F13 -38°, 0.044